Deprotonation enthalpies, computed (gas phase, 298.15 K, machine-learned potential, ±2 kJ/mol)

**CC#CC1CCC(CC(=O)O)C1=O**

ion formed	atom	deprotonation enthalpy (kJ/mol)
CC#C[C-]1CCC(CC(=O)O)C1=O	C	1387.1
CC#CC1CCC(CC(=O)[O-])C1=O	O	1409.9
CC#CC1CC[C-](CC(=O)O)C1=O	C	1420.9
CC#CC1CCC([CH-]C(=O)O)C1=O	C	1508.3

**CC(=O)CC1CCC(Br)C1=O**

ion formed	atom	deprotonation enthalpy (kJ/mol)
CC(=O)C[C-]1CCC(Br)C1=O	C	1442.7
CC(=O)CC1CC[C-](Br)C1=O	C	1462.8
CC(=O)[CH-]C1CCC(Br)C1=O	C	1470.1
[CH2-]C(=O)CC1CCC(Br)C1=O	C	1472.5

**CC(=O)CC1CCC(CCl)C1=O**

ion formed	atom	deprotonation enthalpy (kJ/mol)
CC(=O)C[C-]1CCC(CCl)C1=O	C	1458.1
CC(=O)[CH-]C1CCC(CCl)C1=O	C	1474.3
[CH2-]C(=O)CC1CCC(CCl)C1=O	C	1478.5

**CC(=O)CC1CCC(Cc2ccccc2)C1=O**

ion formed	atom	deprotonation enthalpy (kJ/mol)
CC(=O)C[C-]1CCC(Cc2ccccc2)C1=O	C	1472.5
CC(=O)CC1CC[C-](Cc2ccccc2)C1=O	C	1482.2
CC(=O)[CH-]C1CCC(Cc2ccccc2)C1=O	C	1499.0
[CH2-]C(=O)CC1CCC(Cc2ccccc2)C1=O	C	1500.4

**CC(=O)CC1CCC([Si](C)(C)C)C1=O**

ion formed	atom	deprotonation enthalpy (kJ/mol)
CC(=O)CC1CC[C-]([Si](C)(C)C)C1=O	C	1462.6
CC(=O)C[C-]1CCC([Si](C)(C)C)C1=O	C	1478.3
CC(=O)[CH-]C1CCC([Si](C)(C)C)C1=O	C	1487.2
[CH2-]C(=O)CC1CCC([Si](C)(C)C)C1=O	C	1489.1

**CC(=O)CC1CCC(c2ccc(Cl)cc2)C1=O**

ion formed	atom	deprotonation enthalpy (kJ/mol)
CC(=O)CC1CC[C-](c2ccc(Cl)cc2)C1=O	C	1408.7
CC(=O)C[C-]1CCC(c2ccc(Cl)cc2)C1=O	C	1453.9
CC(=O)[CH-]C1CCC(c2ccc(Cl)cc2)C1=O	C	1473.2
[CH2-]C(=O)CC1CCC(c2ccc(Cl)cc2)C1=O	C	1475.5

**CC(=O)NC1CCC(N(C)C)C1=O**

ion formed	atom	deprotonation enthalpy (kJ/mol)
CC(=O)NC1CC[C-](N(C)C)C1=O	C	1467.0
CC(=O)N[C-]1CCC(N(C)C)C1=O	C	1467.1
CC(=O)[N-]C1CCC(N(C)C)C1=O	N	1473.8
[CH2-]C(=O)NC1CCC(N(C)C)C1=O	C	1545.1

**CC(=O)NC1CCC(c2ccccc2)C1=O**

ion formed	atom	deprotonation enthalpy (kJ/mol)
CC(=O)NC1CC[C-](c2ccccc2)C1=O	C	1408.7
CC(=O)N[C-]1CCC(c2ccccc2)C1=O	C	1464.9
CC(=O)[N-]C1CCC(c2ccccc2)C1=O	N	1467.6
[CH2-]C(=O)NC1CCC(c2ccccc2)C1=O	C	1553.4

**CC(=O)NC1CCC(c2ccncc2)C1=O**

ion formed	atom	deprotonation enthalpy (kJ/mol)
CC(=O)NC1CC[C-](c2ccncc2)C1=O	C	1378.2
CC(=O)N[C-]1CCC(c2ccncc2)C1=O	C	1445.7
CC(=O)[N-]C1CCC(c2ccncc2)C1=O	N	1446.9
[CH2-]C(=O)NC1CCC(c2ccncc2)C1=O	C	1523.9

**CC(=O)OC1CCC(P(C)C)C1=O**

ion formed	atom	deprotonation enthalpy (kJ/mol)
CC(=O)OC1CC[C-](P(C)C)C1=O	C	1451.6
CC(=O)O[C-]1CCC(P(C)C)C1=O	C	1487.6
[CH2-]C(=O)OC1CCC(P(C)C)C1=O	C	1515.9

**CC(=O)OC1CCC(c2ccncc2)C1=O**

ion formed	atom	deprotonation enthalpy (kJ/mol)
CC(=O)OC1CC[C-](c2ccncc2)C1=O	C	1394.4
CC(=O)O[C-]1CCC(c2ccncc2)C1=O	C	1472.3
[CH2-]C(=O)OC1CCC(c2ccncc2)C1=O	C	1493.5

**CC(=O)OC1CCCC1=O**

ion formed	atom	deprotonation enthalpy (kJ/mol)
CC(=O)OC1CC[CH-]C1=O	C	1496.1
CC(=O)O[C-]1CCCC1=O	C	1512.9
[CH2-]C(=O)OC1CCCC1=O	C	1525.3